## Enthalpies of homolysis of COC(O)(CF)CCF, calculated (gas phase, 298.15 K, from a machine-learned potential, ±0.02 eV)

bond: radicals formed; enthalpy of homolysis (eV)
C-O: [CH3] + [O]C(O)(CF)CCF; 3.729
C-O: C[O] + O[C](CF)CCF; 3.852
C-O: CO[C](CF)CCF + [OH]; 4.324
C-C: CO[C](O)CCF + [CH2]F; 3.917
C-F: [CH2]C(O)(CCF)OC + [F]; 4.904
C-C: CO[C](O)CF + [CH2]CF; 3.889
C-C: [CH2]C(O)(CF)OC + [CH2]F; 4.087
C-F: [CH2]CC(O)(CF)OC + [F]; 4.928
C-H: [CH2]OC(O)(CF)CCF + [H]; 4.234
O-H: COC([O])(CF)CCF + [H]; 4.777
C-H: COC(O)([CH]F)CCF + [H]; 4.376
C-H: COC(O)([CH]CF)CF + [H]; 4.459
C-H: COC(O)(CF)C[CH]F + [H]; 4.399